One bond to hydrogen stretched or pressed, computed positions (Å) and forces (eV/Å, ±0.009). Atoms in the order of the SMILES, hydrogens last

molecule	bond	relaxed length (Å)	length (Å)	force on H, away from its neighbour (eV/Å)	energy above the relaxed shape (eV)
COC[C@@H](C#N)CS(C)(=O)=O	C3–H16	1.10	1.32	-3.69	0.50
N#CCC/C=C/c1ccco1	C4–H15	1.09	1.20	-2.63	0.16
CC(C)(C)/C=C\C=C\CO	C3–H15	1.08	1.20	-2.67	0.16
CC(=N)Oc1ccccc1	C1–H13	1.09	1.20	-2.65	0.16
CC(C)(C)COCN	C5–H18	1.10	1.21	-2.44	0.15
CC(C)N1CCN([N+](=O)[O-])CC1	C3–H19	1.08	1.31	-3.96	0.53

COC[C@@H](C#N)CS(C)(=O)=O

Positions:
C1 0.97 -2.83 1.85
O2 0.49 -1.64 1.27
C3 0.36 -1.75 -0.12
C4 -0.25 -0.46 -0.65
C5 -1.64 -0.33 -0.19
N6 -2.73 -0.22 0.17
C7 0.59 0.74 -0.23
S8 0.26 2.24 -1.14
C9 -1.20 2.92 -0.42
O10 -0.03 1.86 -2.49
O11 1.35 3.13 -0.86
H12 0.29 -3.66 1.67
H13 1.96 -3.09 1.46
H14 1.04 -2.65 2.92
H15 -0.27 -2.60 -0.39
H16 1.54 -1.93 -0.69
H17 -0.27 -0.50 -1.74
H18 1.64 0.55 -0.46
H19 0.52 0.95 0.84
H20 -1.01 3.13 0.63
H21 -1.37 3.85 -0.97
H22 -2.03 2.24 -0.55

Forces:
C1 0.01 -0.04 0.05
O2 0.10 -0.06 -0.41
C3 2.81 -0.36 -1.03
C4 0.25 0.02 -0.09
C5 -0.01 -0.04 0.02
N6 -0.02 0.00 0.00
C7 -0.01 0.03 0.02
S8 0.01 -0.01 -0.01
C9 -0.01 -0.02 0.03
O10 -0.01 0.00 0.00
O11 -0.01 0.00 0.00
H12 0.00 0.00 -0.01
H13 -0.01 0.03 -0.02
H14 -0.01 0.01 -0.01
H15 0.22 -0.04 -0.07
H16 -3.32 0.48 1.54
H17 0.00 -0.01 0.01
H18 -0.01 -0.02 -0.01
H19 0.00 0.01 -0.01
H20 0.00 0.00 -0.01
H21 -0.01 0.02 -0.02
H22 0.01 0.01 0.00

N#CCC/C=C/c1ccco1

Positions:
N1 -0.40 -2.86 4.65
C2 -0.24 -2.55 3.55
C3 -0.04 -2.11 2.17
C4 0.21 -0.60 2.09
C5 0.44 -0.17 0.67
C6 -0.36 0.67 0.01
C7 -0.16 1.09 -1.35
C8 -0.87 1.94 -2.16
C9 -0.20 1.97 -3.42
C10 0.87 1.14 -3.29
O11 0.91 0.60 -2.04
H12 -0.92 -2.38 1.59
H13 0.81 -2.66 1.76
H14 1.07 -0.35 2.70
H15 -0.73 -0.01 2.54
H16 1.30 -0.59 0.16
H17 -1.22 1.10 0.50
H18 -1.76 2.47 -1.87
H19 -0.47 2.52 -4.29
H20 1.65 0.84 -3.95

Forces:
N1 0.00 0.00 0.00
C2 0.00 0.00 0.01
C3 -0.12 0.05 0.04
C4 -1.85 1.13 0.85
C5 -0.12 0.08 0.07
C6 0.01 -0.02 -0.02
C7 -0.01 0.02 -0.03
C8 -0.01 0.01 0.01
C9 0.03 -0.05 0.05
C10 -0.01 0.02 -0.01
O11 0.01 -0.01 0.00
H12 0.02 0.01 0.01
H13 0.03 0.01 -0.01
H14 -0.08 0.05 0.05
H15 2.07 -1.28 -0.99
H16 0.02 -0.02 0.01
H17 0.01 -0.01 0.01
H18 0.01 -0.01 -0.01
H19 -0.01 0.02 -0.03
H20 -0.01 0.00 0.00

CC(C)(C)/C=C\C=C\CO

Positions:
C1 -0.68 1.64 1.08
C2 -1.04 0.19 1.41
C3 -2.11 -0.33 0.45
C4 -1.61 0.15 2.83
C5 0.19 -0.70 1.38
C6 1.02 -0.97 0.36
C7 0.96 -0.47 -1.01
C8 1.85 -0.82 -1.95
C9 1.80 -0.31 -3.35
O10 2.98 0.40 -3.70
H11 -0.30 1.74 0.06
H12 -1.57 2.27 1.17
H13 0.08 2.02 1.76
H14 -2.39 -1.36 0.70
H15 -1.74 -0.31 -0.69
H16 -3.01 0.29 0.53
H17 -0.88 0.52 3.55
H18 -2.50 0.78 2.90
H19 -1.88 -0.86 3.12
H20 0.43 -1.20 2.32
H21 1.85 -1.65 0.56
H22 0.16 0.20 -1.28
H23 2.67 -1.49 -1.70
H24 0.91 0.32 -3.49
H25 1.74 -1.13 -4.06
H26 3.11 1.09 -3.04

Forces:
C1 -0.01 0.01 0.02
C2 0.04 0.03 -0.15
C3 0.76 0.02 -2.21
C4 -0.04 -0.04 0.02
C5 0.04 -0.03 -0.02
C6 -0.02 0.01 0.02
C7 0.02 -0.01 0.01
C8 0.01 0.00 0.01
C9 -0.02 -0.02 -0.02
O10 0.01 -0.02 -0.03
H11 0.00 -0.01 -0.01
H12 0.00 0.00 0.00
H13 0.00 0.00 0.01
H14 0.04 0.00 -0.10
H15 -0.87 -0.05 2.52
H16 0.01 0.03 -0.09
H17 0.00 0.00 -0.01
H18 0.00 0.00 0.00
H19 0.00 0.02 0.00
H20 0.00 0.01 0.00
H21 -0.01 0.01 0.00
H22 0.01 0.01 -0.01
H23 -0.01 0.00 0.00
H24 0.00 0.00 0.00
H25 0.00 0.01 0.01
H26 0.00 0.03 0.03

CC(=N)Oc1ccccc1

Positions:
C1 -0.91 -1.35 2.97
C2 -0.93 -0.80 1.58
N3 -1.98 -0.71 0.88
O4 0.35 -0.43 1.22
C5 0.50 0.11 -0.05
C6 0.39 1.48 -0.22
C7 0.59 2.02 -1.49
C8 0.89 1.19 -2.57
C9 1.00 -0.18 -2.38
C10 0.80 -0.73 -1.11
H11 -1.92 -1.64 3.25
H12 -0.53 -0.60 3.66
H13 -0.18 -2.30 3.02
H14 -1.79 -0.31 -0.03
H15 0.15 2.11 0.62
H16 0.50 3.09 -1.64
H17 1.04 1.62 -3.55
H18 1.23 -0.83 -3.21
H19 0.88 -1.79 -0.94

Forces:
C1 1.44 -1.86 0.06
C2 0.11 -0.08 0.00
N3 -0.01 -0.02 0.03
O4 -0.01 0.02 -0.03
C5 0.00 -0.01 0.03
C6 0.00 0.02 -0.02
C7 -0.02 0.00 0.04
C8 0.01 -0.01 -0.02
C9 0.00 0.01 0.00
C10 0.00 0.00 0.00
H11 0.03 -0.09 0.02
H12 0.07 -0.08 0.01
H13 -1.62 2.10 -0.12
H14 0.00 0.01 0.01
H15 0.00 -0.01 -0.01
H16 0.00 0.00 0.00
H17 0.00 0.00 0.01
H18 0.00 0.00 0.00
H19 0.00 0.00 0.00

CC(C)(C)COCN

Positions:
C1 -1.35 -1.39 0.22
C2 -0.31 -0.53 0.92
C3 1.00 -1.30 1.05
C4 -0.81 -0.13 2.30
C5 -0.07 0.75 0.13
O6 0.40 0.44 -1.16
C7 0.62 1.62 -1.94
N8 1.10 1.31 -3.24
H9 -1.02 -1.66 -0.78
H10 -2.30 -0.85 0.12
H11 -1.54 -2.30 0.78
H12 1.39 -1.59 0.07
H13 1.76 -0.70 1.56
H14 0.85 -2.21 1.64
H15 -1.00 -1.02 2.91
H16 -0.08 0.49 2.83
H17 -1.75 0.43 2.24
H18 0.73 1.44 0.71
H19 -1.01 1.32 0.06
H20 1.35 2.25 -1.43
H21 -0.32 2.17 -2.02
H22 0.43 0.72 -3.73
H23 1.97 0.80 -3.19

Forces:
C1 0.00 0.01 -0.02
C2 0.09 0.09 0.09
C3 0.00 -0.04 0.03
C4 -0.02 -0.05 0.01
C5 1.50 1.15 0.89
O6 -0.02 0.10 0.21
C7 0.03 0.02 -0.05
N8 0.00 0.02 0.03
H9 -0.01 0.00 0.00
H10 0.00 -0.01 0.00
H11 0.00 0.02 0.00
H12 0.00 0.00 -0.01
H13 -0.01 0.01 0.00
H14 0.00 0.02 -0.02
H15 0.00 0.02 -0.02
H16 0.01 0.01 0.00
H17 0.01 0.00 0.00
H18 -1.65 -1.38 -1.16
H19 0.08 0.08 0.04
H20 -0.02 -0.02 0.01
H21 0.00 0.00 0.01
H22 -0.02 -0.02 -0.02
H23 0.00 0.00 0.00

CC(C)N1CCN([N+](=O)[O-])CC1

Positions:
C1 -0.83 -2.58 -0.10
C2 -1.51 -1.21 -0.16
C3 -2.55 -1.08 0.94
N4 -0.58 -0.07 -0.13
C5 0.34 -0.07 0.99
C6 1.07 1.26 1.07
N7 1.75 1.49 -0.20
N8 2.61 2.58 -0.19
O9 3.05 2.94 0.89
O10 2.90 3.07 -1.27
C11 0.90 1.41 -1.38
C12 0.17 0.08 -1.36
H13 -0.37 -2.75 0.87
H14 -0.07 -2.69 -0.87
H15 -1.57 -3.36 -0.26
H16 -2.03 -1.12 -1.12
H17 -2.11 -1.20 1.93
H18 -3.03 -0.10 0.90
H19 -3.47 -2.00 0.80
H20 -0.21 -0.21 1.92
H21 1.09 -0.87 0.91
H22 1.81 1.23 1.86
H23 0.36 2.07 1.27
H24 1.53 1.48 -2.26
H25 0.18 2.23 -1.38
H26 0.91 -0.73 -1.49
H27 -0.51 0.05 -2.20

Forces:
C1 0.00 -0.03 -0.01
C2 -0.13 -0.20 -0.10
C3 -2.34 -2.35 -0.38
N4 -0.04 0.00 0.08
C5 0.01 -0.01 -0.02
C6 0.02 0.03 0.02
N7 -0.01 0.00 -0.02
N8 0.01 0.01 0.02
O9 -0.01 0.00 -0.01
O10 0.00 0.00 0.00
C11 0.04 0.01 -0.01
C12 -0.02 -0.02 -0.04
H13 0.00 0.00 0.00
H14 0.01 0.01 0.00
H15 0.01 0.02 0.00
H16 0.02 0.00 0.02
H17 -0.14 -0.16 -0.01
H18 -0.16 -0.11 -0.03
H19 2.77 2.80 0.44
H20 0.00 0.00 0.01
H21 0.00 0.00 0.00
H22 -0.01 0.00 -0.01
H23 0.01 -0.01 0.00
H24 -0.02 -0.01 0.02
H25 -0.01 0.01 0.00
H26 -0.01 0.01 0.00
H27 0.01 0.00 0.01